Bond dissociation enthalpies (computed, isolated molecules, 298.15 K, some bonds left out, machine-learned potential, ±0.03 eV):

C=Cc1cc(N(C)C2(N)CC2)ccn1

bond,radicals formed,bond dissociation enthalpy (eV)
C-C,[CH]=C + CN(c1c[c]ncc1)C1(N)CC1,4.875
C-N,C=Cc1c[c]ccn1 + C[N]C1(N)CC1,4.196
C-N,C=Cc1cc([N]C2(N)CC2)ccn1 + [CH3],3.359
C-N,C=Cc1cc([N]C)ccn1 + N[C]1CC1,3.518
C-N,C=Cc1cc(N(C)[C]2CC2)ccn1 + [NH2],3.899
C-H,[CH]=Cc1cc(N(C)C2(N)CC2)ccn1 + [H],4.825
C-H,C=[C]c1cc(N(C)C2(N)CC2)ccn1 + [H],4.784
C-H,C=Cc1[c]c(N(C)C2(N)CC2)ccn1 + [H],4.852
C-H,[CH2]N(c1ccnc(C=C)c1)C1(N)CC1 + [H],3.985
N-H,C=Cc1cc(N(C)C2([NH])CC2)ccn1 + [H],4.224
C-H,C=Cc1cc(N(C)C2(N)[CH]C2)ccn1 + [H],4.762
C-H,C=Cc1cc(N(C)C2(N)CC2)[c]cn1 + [H],4.888
C-H,C=Cc1cc(N(C)C2(N)CC2)c[c]n1 + [H],4.621

C=Cc1cc(NN)cc(CCCO)n1

bond,radicals formed,bond dissociation enthalpy (eV)
C-C,[CH]=C + NNc1c[c]nc(CCCO)c1,4.912
C-N,C=Cc1c[c]cc(CCCO)n1 + [NH]N,3.719
N-N,C=Cc1cc([NH])cc(CCCO)n1 + [NH2],2.559
C-C,C=Cc1cc(NN)c[c]n1 + [CH2]CCO,4.418
C-C,[CH2]c1cc(NN)cc(C=C)n1 + [CH2]CO,3.577
C-C,[CH2]Cc1cc(NN)cc(C=C)n1 + [CH2]O,3.889
C-O,[CH2]CCc1cc(NN)cc(C=C)n1 + [OH],4.219
C-H,[CH]=Cc1cc(NN)cc(CCCO)n1 + [H],4.862
C-H,C=Cc1[c]c(NN)cc(CCCO)n1 + [H],4.945
N-H,C=Cc1cc([N]N)cc(CCCO)n1 + [H],3.397
N-H,C=Cc1cc(N[NH])cc(CCCO)n1 + [H],3.493
C-H,C=Cc1cc(NN)[c]c(CCCO)n1 + [H],4.940
C-H,C=Cc1cc(NN)cc([CH]CCO)n1 + [H],3.826
C-H,C=Cc1cc(NN)cc(C[CH]CO)n1 + [H],4.281
C-H,C=Cc1cc(NN)cc(CC[CH]O)n1 + [H],4.007
O-H,C=Cc1cc(NN)cc(CCC[O])n1 + [H],4.614

C=Cc1cc(O)c(C(=O)c2cncs2)c([N+](=O)[O-])n1

bond,radicals formed,bond dissociation enthalpy (eV)
C-C,[CH]=C + O=C(c1cncs1)c1c(O)c[c]nc1[N+](=O)[O-],4.984
C-O,C=Cc1c[c]c(C(=O)c2cncs2)c([N+](=O)[O-])n1 + [OH],5.132
C-C,C=Cc1cc(O)[c]c([N+](=O)[O-])n1 + O=[C]c1cncs1,4.341
C-C,C=Cc1cc(O)c([C]=O)c([N+](=O)[O-])n1 + [c]1cncs1,4.516
C-H,[CH]=Cc1cc(O)c(C(=O)c2cncs2)c([N+](=O)[O-])n1 + [H],4.875
C-H,C=[C]c1cc(O)c(C(=O)c2cncs2)c([N+](=O)[O-])n1 + [H],4.567
C-H,C=Cc1[c]c(O)c(C(=O)c2cncs2)c([N+](=O)[O-])n1 + [H],4.995
O-H,C=Cc1cc([O])c(C(=O)c2cncs2)c([N+](=O)[O-])n1 + [H],4.397
C-H,C=Cc1cc(O)c(C(=O)c2[c]ncs2)c([N+](=O)[O-])n1 + [H],4.957
C-H,C=Cc1cc(O)c(C(=O)c2cn[c]s2)c([N+](=O)[O-])n1 + [H],4.857

C=Cc1cc(OC(=O)c2ccncn2)oc1C#N

bond,radicals formed,bond dissociation enthalpy (eV)
C-C,[CH]=C + N#Cc1[c]cc(OC(=O)c2ccncn2)o1,5.465
C-O,C=Cc1c[c]oc1C#N + [O]C(=O)c1ccncn1,4.665
C-O,C=Cc1cc([O])oc1C#N + O=[C]c1ccncn1,2.503
C-C,C=Cc1cc(O[C]=O)oc1C#N + [c]1ccncn1,4.321
C-C,C=Cc1[c]oc(OC(=O)c2ccncn2)c1 + [C]#N,6.081
C-H,[CH]=Cc1cc(OC(=O)c2ccncn2)oc1C#N + [H],4.897
C-H,C=[C]c1cc(OC(=O)c2ccncn2)oc1C#N + [H],4.533
C-H,C=Cc1[c]c(OC(=O)c2ccncn2)oc1C#N + [H],5.257
C-H,C=Cc1cc(OC(=O)c2[c]cncn2)oc1C#N + [H],5.024
C-H,C=Cc1cc(OC(=O)c2c[c]ncn2)oc1C#N + [H],4.663
C-H,C=Cc1cc(OC(=O)c2ccn[c]n2)oc1C#N + [H],4.758

C=Cc1cc(OC(C)[N+](=O)[O-])c(C=O)nn1

bond,radicals formed,bond dissociation enthalpy (eV)
C-C,[CH]=C + CC(Oc1c[c]nnc1C=O)[N+](=O)[O-],5.019
C-O,C=Cc1c[c]c(C=O)nn1 + CC([O])[N+](=O)[O-],4.363
C-O,C=Cc1cc([O])c(C=O)nn1 + C[CH][N+](=O)[O-],3.170
C-C,C=Cc1cc(O[CH][N+](=O)[O-])c(C=O)nn1 + [CH3],4.013
C-C,C=Cc1cc(OC(C)[N+](=O)[O-])[c]nn1 + [CH]=O,3.980
C-H,[CH]=Cc1cc(OC(C)[N+](=O)[O-])c(C=O)nn1 + [H],4.825
C-H,C=[C]c1cc(OC(C)[N+](=O)[O-])c(C=O)nn1 + [H],4.580
C-H,C=Cc1[c]c(OC(C)[N+](=O)[O-])c(C=O)nn1 + [H],4.951
C-H,C=Cc1cc(O[C](C)[N+](=O)[O-])c(C=O)nn1 + [H],4.048
C-H,[CH2]C(Oc1cc(C=C)nnc1C=O)[N+](=O)[O-] + [H],4.537
C-H,C=Cc1cc(OC(C)[N+](=O)[O-])c([C]=O)nn1 + [H],4.075

C=Cc1cc(OC)ccc1[Si](C)(CC)COC

bond,radicals formed,bond dissociation enthalpy (eV)
C-C,[CH]=C + CC[Si](C)(COC)c1[c]cc(OC)cc1,4.874
C-O,C=Cc1c[c]ccc1[Si](C)(CC)COC + C[O],4.429
C-O,C=Cc1cc([O])ccc1[Si](C)(CC)COC + [CH3],2.846
C-Si,C=Cc1[c]ccc(OC)c1 + CC[Si](C)COC,4.458
C-Si,C=Cc1cc(OC)ccc1[Si](CC)COC + [CH3],3.929
C-Si,C=Cc1cc(OC)ccc1[Si](C)COC + [CH2]C,3.789
C-C,[CH2][Si](C)(COC)c1ccc(OC)cc1C=C + [CH3],3.724
C-Si,C=Cc1cc(OC)ccc1[Si](C)CC + [CH2]OC,3.529
C-O,[CH2][Si](C)(CC)c1ccc(OC)cc1C=C + C[O],3.452
C-O,C=Cc1cc(OC)ccc1[Si](C)(CC)C[O] + [CH3],3.199
C-H,[CH]=Cc1cc(OC)ccc1[Si](C)(CC)COC + [H],4.852
C-H,C=[C]c1cc(OC)ccc1[Si](C)(CC)COC + [H],4.390
C-H,C=Cc1[c]c(OC)ccc1[Si](C)(CC)COC + [H],4.837
C-H,[CH2]Oc1ccc([Si](C)(CC)COC)c(C=C)c1 + [H],4.234
C-H,C=Cc1cc(OC)[c]cc1[Si](C)(CC)COC + [H],4.964
C-H,C=Cc1cc(OC)c[c]c1[Si](C)(CC)COC + [H],4.782
C-H,[CH2][Si](CC)(COC)c1ccc(OC)cc1C=C + [H],4.391
C-H,C=Cc1cc(OC)ccc1[Si](C)([CH]C)COC + [H],4.167
C-H,[CH2]C[Si](C)(COC)c1ccc(OC)cc1C=C + [H],4.275
C-H,C=Cc1cc(OC)ccc1[Si](C)([CH]OC)CC + [H],3.900
C-H,[CH2]OC[Si](C)(CC)c1ccc(OC)cc1C=C + [H],4.191

C=Cc1cc(S)cc(NC(C)=O)c1C

bond,radicals formed,bond dissociation enthalpy (eV)
C-C,[CH]=C + CC(=O)Nc1cc(S)c[c]c1C,4.927
C-S,C=Cc1c[c]cc(NC(C)=O)c1C + [SH],3.826
C-N,C=Cc1cc(S)c[c]c1C + CC([NH])=O,4.696
C-N,C=Cc1cc(S)cc([NH])c1C + C[C]=O,3.541
C-C,C=Cc1cc(S)cc(N[C]=O)c1C + [CH3],3.812
C-C,C=Cc1[c]c(NC(C)=O)cc(S)c1 + [CH3],4.403
C-H,[CH]=Cc1cc(S)cc(NC(C)=O)c1C + [H],4.839
C-H,C=[C]c1cc(S)cc(NC(C)=O)c1C + [H],4.403
C-H,C=Cc1[c]c(S)cc(NC(C)=O)c1C + [H],4.928
S-H,C=Cc1cc([S])cc(NC(C)=O)c1C + [H],3.469
C-H,C=Cc1cc(S)[c]c(NC(C)=O)c1C + [H],4.888
N-H,C=Cc1cc(S)cc([N]C(C)=O)c1C + [H],4.102
C-H,[CH2]C(=O)Nc1cc(S)cc(C=C)c1C + [H],4.241
C-H,[CH2]c1c(C=C)cc(S)cc1NC(C)=O + [H],3.817

C=Cc1cc(S)cnn1

bond,radicals formed,bond dissociation enthalpy (eV)
C-C,[CH]=C + Sc1c[c]nnc1,4.934
C-S,C=Cc1c[c]cnn1 + [SH],3.766
C-H,[CH]=Cc1cc(S)cnn1 + [H],4.803
C-H,C=[C]c1cc(S)cnn1 + [H],4.636
C-H,C=Cc1[c]c(S)cnn1 + [H],4.807
S-H,C=Cc1cc([S])cnn1 + [H],3.649
C-H,C=Cc1cc(S)[c]nn1 + [H],4.713